**Electron affinities of radicals (calculated, gas phase, 298.15 K, machine-learned potential, ±0.5 kcal/mol)**

radical,anion,electron affinity (kcal/mol)
[O]NCc1cccnc1C=O,O=Cc1ncccc1CN[O-],26.5
O=Cc1ncccc1C[N]O,O=Cc1ncccc1C[N-]O,28.2
[O]Nc1cnc(C=O)nc1S(=O)(=O)Nc1csnc1Cl,O=Cc1ncc(N[O-])c(S(=O)(=O)Nc2csnc2Cl)n1,65.8
O=Cc1ncc([N]O)c(S(=O)(=O)Nc2csnc2Cl)n1,O=Cc1ncc([N-]O)c(S(=O)(=O)Nc2csnc2Cl)n1,77.2
O=CC1=NC=C(F)[N]1,O=Cc1ncc(F)[n-]1,79.5
O=Cc1cnnnc1[S],O=Cc1cnnnc1[S-],84.7
O=Cc1ncc(NO)c(S(=O)(=O)[N]c2csnc2Cl)n1,O=Cc1ncc(NO)c(S(=O)(=O)[N-]c2csnc2Cl)n1,91.0
[O]c1cc2nc(C=O)nc(C(F)F)c2c(C=O)n1,O=Cc1nc(C(F)F)c2c(C=O)nc([O-])cc2n1,93.8
[O]C(=O)c1nnc(C=O)o1,O=Cc1nnc(C(=O)[O-])o1,104.7